**Computed reaction enthalpies from bond strengths (gas phase, 298.15 K, bond dissociation enthalpies in kcal/mol, from a machine-learned potential, ±0.5 kcal/mol)**

OCCC1CCCNC1 + chloromethane, CCl → CC1CCCNC1 + OCCCl; broken C-C in OCCC1CCCNC1 89.4, C-Cl in chloromethane, CCl 83.6; formed C-C in CC1CCCNC1 89.9, C-Cl in OCCCl 86.0; ΔH 173.0 - 175.9 = -2.9 kcal/mol